Computed bonds broken and formed (gas phase, 298.15 K, bond dissociation enthalpies in kJ/mol, from a machine-learned potential, ±1.7 kJ/mol)

OCCS + F (hydrogen fluoride) → FCCS + O (water): ΔH 2.3 kJ/mol
  broken: C-O in OCCS 396.9, F-H in F (hydrogen fluoride) 570.3
  formed: C-F in FCCS 468.5, O-H in O (water) 496.4